# Geometry, computed (isolated molecules, Å, at the energy minimum)

23
C8H13NO
H -0.097 -0.080 -1.777
N -1.566 -0.742 0.430
H 0.948 3.462 -2.886
C -1.381 -0.606 1.770
H -1.716 1.269 2.709
C 2.425 0.636 -0.951
C 1.369 2.657 -2.337
H 0.888 -1.532 -1.782
C 1.356 -0.158 -0.195
H -2.252 -0.162 -0.016
H -1.362 -2.125 -1.098
C -0.727 -1.596 -0.387
C -2.295 0.383 2.453
C 1.862 1.747 -1.718
H 0.830 0.514 0.485
H -2.655 -0.059 3.377
H 3.157 1.031 -0.246
H 2.965 -0.025 -1.632
H 1.845 -0.910 0.425
C 0.362 -0.830 -1.128
O -0.529 -1.226 2.383
H -3.140 0.680 1.835
H -0.286 -2.328 0.286
SMILES: C#CCCCCNC(C)=O

17
C6H10O
H -0.563 -2.464 0.922
H -0.243 2.519 -0.508
H 0.116 -0.923 1.429
H -2.074 -0.574 0.420
H -1.619 -1.489 -1.010
C 2.310 1.093 0.718
O 0.979 -1.831 -0.216
H 1.533 -1.046 -0.230
H -0.848 1.640 0.881
H -1.634 0.904 -1.473
C -0.167 -1.517 0.557
H 3.318 0.923 1.006
C -0.781 0.476 -0.946
C -0.218 1.551 -0.006
C 1.163 1.303 0.409
H -0.033 0.236 -1.702
C -1.240 -0.803 -0.251
SMILES: C#CCCCCO

22
C7H12O2S
C -0.344 2.645 0.781
C 1.300 1.191 -0.404
H -1.427 -3.391 -0.445
O 1.065 -1.545 1.191
H 1.620 2.306 1.411
C -0.850 -3.119 0.434
H -1.121 -0.124 0.366
O 1.080 -2.386 -1.145
H 0.648 0.089 -2.130
H -0.493 1.308 -1.579
H -1.389 -0.918 -1.198
H -0.284 -3.974 0.794
H 1.740 1.995 -0.995
H 0.552 0.939 1.605
C -1.303 3.359 0.623
H 2.090 0.472 -0.192
S 0.354 -1.903 -0.006
C -0.631 -0.517 -0.524
C 0.809 1.758 0.932
H -1.483 -2.727 1.225
C 0.204 0.540 -1.243
H -2.139 4.001 0.499
SMILES: C#CCCCCS(C)(=O)=O